Enthalpies of isomers, computed (gas phase, 298.15 K)

**C7H8ClNO (±1.9 kJ/mol)**

isomer: enthalpy above the lowest of these (kJ/mol)
- C=C(CCl)CO/C=C/C#N: 0.0
- C=C[C@H](Cl)OC/C=C/C#N: 11.7
- C=C(CC#N)CO/C=C\Cl: 17.8
- C=C[C@H](C#N)OC/C=C\Cl: 46.3

**C10H13NO4S (±1.1 kJ/mol)**

- COc1ccc(/C(CS(C)(=O)=O)=N/O)cc1: 0.0
- COc1ccc(/C(CS(C)(=O)=O)=N\O)cc1: 9.9

**C10H13NO (±0.9 kJ/mol)**

- c1[nH]cc2c1C[C@H]1OCCC[C@@H]21: 0.0
- c1[nH]cc2c1C[C@H]1OCCC[C@H]21: 7.4

**C12H15NO (±1 kJ/mol)**

- c1cc([C@H]2CC[C@@H]([C@@H]3CO3)C2)ccn1: 0.0
- c1cc([C@H]2CC[C@@H]([C@H]3CO3)C2)ccn1: 2.7
- c1cc([C@H]2CC[C@H]([C@@H]3CO3)C2)ccn1: 3.0
- c1cc([C@H]2CC[C@H]([C@H]3CO3)C2)ccn1: 3.4

**C11H20BF2NO6S (±1.3 kJ/mol)**

- CS(=O)(=O)[C@]1(O)CCC[C@]2(C(F)F)[C@H](NC1)OC[C@@H]2B(O)O: 0.0
- CS(=O)(=O)[C@]1(O)CCC[C@]2(C(F)F)[C@H](B(O)O)CO[C@H]2NC1: 2.1
- CS(=O)(=O)[C@]1(O)CCC[C@]2(C(F)F)[C@@H](NC1)OC[C@H]2B(O)O: 4.8
- CS(=O)(=O)[C@]1(O)CCC[C@]2(C(F)F)[C@@H](NC1)OC[C@@H]2B(O)O: 9.0

**C9H19BFNO5S (±1.2 kJ/mol)**

- CCO[C@H]1C[C@](C)(S(=O)(=O)CB(O)O)NC[C@H]1F: 0.0
- CCO[C@H]1C[C@](C)(S(=O)(=O)CB(O)O)NC[C@@H]1F: 0.4
- CCO[C@H]1C[C@@](C)(S(=O)(=O)CB(O)O)NC[C@@H]1F: 2.9
- CCO[C@H]1C[C@@](C)(S(=O)(=O)CB(O)O)NC[C@H]1F: 13.5